Effects of one substituent (computed, gas phase, 298.15 K, ±3 kJ/mol)

Bond dissociation enthalpy:

substituent: molecule; product; bond dissociation enthalpy (kJ/mol)
4-(trifluoromethyl)phenyl: C#CCN(C(=O)O)c1ccc(C(F)(F)F)cc1; C#CCN(C([O])=O)c1ccc(C(F)(F)F)cc1 + [H]; 452.9
cyanomethyl: C#CCN(CC#N)C(=O)O; C#CCN(CC#N)C([O])=O + [H]; 460.2
carboxy: C#CCN(C(=O)O)C(=O)O; C#CCN(C([O])=O)C(=O)O + [H]; 475.1
H: C#CCNC(=O)O; C#CCNC([O])=O + [H]; 463.1
dimethylamino: C#CCN(C(=O)O)N(C)C; C#CCN(C([O])=O)N(C)C + [H]; 457.3
tert-butyl: C#CCN(C(=O)O)C(C)(C)C; C#CCN(C([O])=O)C(C)(C)C + [H]; 448.7

dimethylamino: CC(=O)OCCc1cccc(N(C)C)c1; CC(=O)OCCc1[c]c(N(C)C)ccc1 + [H]; 466.3
hydroxymethyl: CC(=O)OCCc1cccc(CO)c1; CC(=O)OCCc1[c]c(CO)ccc1 + [H]; 473.1
methoxy: COc1cccc(CCOC(C)=O)c1; COc1[c]c(CCOC(C)=O)ccc1 + [H]; 469.1
hydroxy: CC(=O)OCCc1cccc(O)c1; CC(=O)OCCc1[c]c(O)ccc1 + [H]; 475.2
cyclopropyl: CC(=O)OCCc1cccc(C2CC2)c1; CC(=O)OCCc1[c]c(C2CC2)ccc1 + [H]; 469.1
methylsulfonyl: CC(=O)OCCc1cccc(S(C)(=O)=O)c1; CC(=O)OCCc1[c]c(S(C)(=O)=O)ccc1 + [H]; 477.5
methyl: CC(=O)OCCc1cccc(C)c1; CC(=O)OCCc1[c]c(C)ccc1 + [H]; 470.8
methylthio: CSc1cccc(CCOC(C)=O)c1; CSc1[c]c(CCOC(C)=O)ccc1 + [H]; 470.3
acetamido: CC(=O)Nc1cccc(CCOC(C)=O)c1; CC(=O)Nc1[c]c(CCOC(C)=O)ccc1 + [H]; 472.5
amino: CC(=O)OCCc1cccc(N)c1; CC(=O)OCCc1[c]c(N)ccc1 + [H]; 474.3
carboxy: CC(=O)OCCc1cccc(C(=O)O)c1; CC(=O)OCCc1[c]c(C(=O)O)ccc1 + [H]; 477.8
acetoxy: CC(=O)OCCc1cccc(OC(C)=O)c1; CC(=O)OCCc1[c]c(OC(C)=O)ccc1 + [H]; 475.0

Proton affinity:

substituent: molecule; product; proton affinity (kJ/mol)
hydroxy: NC(Cc1ccccc1)C(=O)OCO; NC(Cc1ccccc1)C(=[OH+])OCO; 886.1
methylthio: CSCOC(=O)C(N)Cc1ccccc1; CSCOC(=[OH+])C(N)Cc1ccccc1; 904.7
isopropyl: CC(C)COC(=O)C(N)Cc1ccccc1; CC(C)COC(=[OH+])C(N)Cc1ccccc1; 903.4
carbamoyl: NC(=O)COC(=O)C(N)Cc1ccccc1; NC(=O)COC(=[OH+])C(N)Cc1ccccc1; 894.0
hydroxymethyl: NC(Cc1ccccc1)C(=O)OCCO; NC(Cc1ccccc1)C(=[OH+])OCCO; 901.1
ethyl: CCCOC(=O)C(N)Cc1ccccc1; CCCOC(=[OH+])C(N)Cc1ccccc1; 899.0
methylsulfonyl: CS(=O)(=O)COC(=O)C(N)Cc1ccccc1; CS(=O)(=O)COC(=[OH+])C(N)Cc1ccccc1; 869.4
tert-butyl: CC(C)(C)COC(=O)C(N)Cc1ccccc1; CC(C)(C)COC(=[OH+])C(N)Cc1ccccc1; 903.3
cyclopropyl: NC(Cc1ccccc1)C(=O)OCC1CC1; NC(Cc1ccccc1)C(=[OH+])OCC1CC1; 908.3
methyl: CCOC(=O)C(N)Cc1ccccc1; CCOC(=[OH+])C(N)Cc1ccccc1; 899.1
vinyl: C=CCOC(=O)C(N)Cc1ccccc1; C=CCOC(=[OH+])C(N)Cc1ccccc1; 899.8
methoxy: COCOC(=O)C(N)Cc1ccccc1; COCOC(=[OH+])C(N)Cc1ccccc1; 899.8